Conformers (computed, gas phase, atoms numbered as in the SMILES, hydrogens last, ±0.4 kJ/mol)

O/N=C(\CCCl)C1CCC1

conformer: shape | relative energy (kJ/mol)
1: H11-O1-N2-C3 178°; N2-C3-C4-C5 76°; C3-C4-C5-Cl6 177°; N2-C3-C7-C8 121° | 0.00
2: H11-O1-N2-C3 178°; N2-C3-C4-C5 79°; C3-C4-C5-Cl6 179°; N2-C3-C7-C8 6° | 0.84
3: H11-O1-N2-C3 179°; N2-C3-C4-C5 74°; C3-C4-C5-Cl6 65°; N2-C3-C7-C8 6° | 2.14
4: H11-O1-N2-C3 177°; N2-C3-C4-C5 72°; C3-C4-C5-Cl6 179°; N2-C3-C7-C8 -110° | 4.95
5: H11-O1-N2-C3 -178°; N2-C3-C4-C5 130°; C3-C4-C5-Cl6 -64°; N2-C3-C7-C8 -93° | 6.49

O/N=C(/CCCl)[C@@H]1CO1

1: H10-O1-N2-C3 -177°; N2-C3-C4-C5 -116°; C3-C4-C5-Cl6 63°; N2-C3-C7-C8 -108° | 0.00
2: H10-O1-N2-C3 -177°; N2-C3-C4-C5 6°; C3-C4-C5-Cl6 179°; N2-C3-C7-C8 -123° | 0.15
3: H10-O1-N2-C3 -180°; N2-C3-C4-C5 118°; C3-C4-C5-Cl6 -58°; N2-C3-C7-C8 -110° | 0.46
4: H10-O1-N2-C3 -178°; N2-C3-C4-C5 107°; C3-C4-C5-Cl6 -178°; N2-C3-C7-C8 -105° | 3.48
5: H10-O1-N2-C3 -178°; N2-C3-C4-C5 -78°; C3-C4-C5-Cl6 -60°; N2-C3-C7-C8 -108° | 6.75